Computed reaction thermochemistry (isolated molecules, 298.15 K, ±0.02 to 0.05 eV):

| reaction | type | ΔH (eV) |
| --- | --- | --- |
| CC(=O)Nc1cc(N)c(CO)c(S(=O)(=O)NC(F)F)c1NN + chlorine, ClCl ⇌ NNc1c(NC(=O)CCl)cc(N)c(CO)c1S(=O)(=O)NC(F)F + hydrogen chloride, Cl | chlorination of a saturated carbon | -1.159 |
| CC(=O)Nc1cc(N)c(CO)c(S(=O)(=O)NC(F)F)c1NN + chlorine, ClCl ⇌ CC(=O)Nc1c(Cl)c(N)c(CO)c(S(=O)(=O)NC(F)F)c1NN + hydrogen chloride, Cl | chlorination of the aromatic ring | -1.171 |
| CN(CCl)C(=O)CS(C)=O + methane, C ⇌ CCS(C)=O + CN(C=O)CCl | exchange of groups with methane | 0.333 |
| CN(CCl)C(=O)CS(C)=O + chlorine, ClCl ⇌ CN(CCl)C(=O)C(Cl)S(C)=O + hydrogen chloride, Cl | chlorination of a saturated carbon | -0.948 |
| C=Cc1cc2ccc(O)cc2o1 + 1,3-butadiene, C=CC=C ⇌ Oc1ccc2cc(C3CC=CCC3)oc2c1 | Diels-Alder reaction with 1,3-butadiene | -1.594 |
| C=Cc1cc2ccc(O)cc2o1 + chlorine, ClCl ⇌ C=Cc1cc2cc(Cl)c(O)cc2o1 + hydrogen chloride, Cl | chlorination of the aromatic ring | -1.313 |
| CN(C)C1C(=O)OCC1S + chlorine, ClCl ⇌ CN(CCl)C1C(=O)OCC1S + hydrogen chloride, Cl | chlorination of a saturated carbon | -1.362 |
| CN(C)C1C(=O)OCC1S + chlorine, ClCl ⇌ CN(C)C1C(=O)OC(Cl)C1S + hydrogen chloride, Cl | chlorination of a saturated carbon | -1.306 |
| C#Cc1nc2ccc(C=C)cc2[nH]1 + chlorine, ClCl ⇌ C#Cc1nc2cc(Cl)c(C=C)cc2[nH]1 + hydrogen chloride, Cl | chlorination of the aromatic ring | -1.203 |
| C#Cc1nc2ccc(C=C)cc2[nH]1 + hydrogen, [H][H] ⇌ C#Cc1nc2ccc(CC)cc2[nH]1 | hydrogenation of the C=C bond | -1.214 |
| C=C(C)C(CB(O)O)OC(C)=O + hydrogen, [H][H] ⇌ CC(=O)OC(CB(O)O)C(C)C | hydrogenation of the C=C bond | -1.269 |
| C=C(C)C(CB(O)O)OC(C)=O + methane, C ⇌ C=C(C)C(C)OC(C)=O + CB(O)O | exchange of groups with methane | 0.177 |
| O=[N+]([O-])C1CCCC1Cl + water, O ⇌ O=[N+]([O-])C1CCCC1O + hydrogen chloride, Cl | exchange of chlorine for hydroxyl | 0.143 |
| O=[N+]([O-])C1CCCC1Cl + chlorine, ClCl ⇌ O=[N+]([O-])C1C(Cl)CCC1Cl + hydrogen chloride, Cl | chlorination of a saturated carbon | -1.184 |
| O=C1NC(=O)C(CO)N1 + chlorine, ClCl ⇌ O=C1NC(=O)C(C(O)Cl)N1 + hydrogen chloride, Cl | chlorination of a saturated carbon | -1.432 |
| O=C1NC(=O)C(CO)N1 ⇌ C=C1NC(=O)NC1=O + water, O | loss of water | 0.227 |
| FC=CCC1CC1 + water, O ⇌ OC(CF)CC1CC1 | addition of water to the C=C bond | -0.495 |
| FC=CCC1CC1 + 1,3-butadiene, C=CC=C ⇌ FC1CC=CCC1CC1CC1 | Diels-Alder reaction with 1,3-butadiene | -1.847 |
| ClC1CCN(c2ccccc2)C1 ⇌ C1=CCN(c2ccccc2)C1 + hydrogen chloride, Cl | loss of hydrogen chloride | 0.613 |
| ClC1CCN(c2ccccc2)C1 + chlorine, ClCl ⇌ ClC1CCN(c2ccccc2)C1Cl + hydrogen chloride, Cl | chlorination of a saturated carbon | -1.523 |